**Bond dissociation enthalpy by substituent (computed, gas phase, 298.15 K, from a machine-learned potential, ±2 kJ/mol)**

substituent	molecule	product	bond dissociation enthalpy (kJ/mol)
cyclopropyl	Fc1ccc(C2CC2)cc1 ((4-fluorophenyl)cyclopropane)	Fc1[c]cc(C2CC2)cc1 + [H]	481
methoxy	COc1ccc(F)cc1	COc1c[c]c(F)cc1 + [H]	481
dimethylamino	CN(C)c1ccc(F)cc1	CN(C)c1c[c]c(F)cc1 + [H]	480
methyl	Cc1ccc(F)cc1	Cc1c[c]c(F)cc1 + [H]	481
bromo	Fc1ccc(Br)cc1	Fc1[c]cc(Br)cc1 + [H]	483
nitro	O=[N+]([O-])c1ccc(F)cc1	O=[N+]([O-])c1c[c]c(F)cc1 + [H]	486
formyl	O=Cc1ccc(F)cc1	O=Cc1c[c]c(F)cc1 + [H]	484
tert-butyl	CC(C)(C)c1ccc(F)cc1	CC(C)(C)c1c[c]c(F)cc1 + [H]	480